Conformers of ONc1ccnc2c(C(F)(F)F)cccc12, computed (gas phase, atoms numbered as in the SMILES, hydrogens last, ±0.4 kJ/mol):

conformer,shape,energy above the lowest (kJ/mol)
1,H17-O1-N2-C3 121°; O1-N2-C3-C4 -16°; C7-C8-C9-F10 61°,0.00
2,H17-O1-N2-C3 55°; O1-N2-C3-C4 16°; C7-C8-C9-F10 -180°,10.84
3,H17-O1-N2-C3 133°; O1-N2-C3-C4 120°; C7-C8-C9-F10 62°,12.28
4,H17-O1-N2-C3 52°; O1-N2-C3-C4 -126°; C7-C8-C9-F10 59°,18.00
5,H17-O1-N2-C3 -118°; O1-N2-C3-C4 121°; C7-C8-C9-F10 62°,19.93